## Calculated geometry and vibrations of NC/C(=N\O)c1ncc(CN)o1, C6H10N4O2 (isolated molecules, Å, at the energy minimum)

Harmonic vibrations (cm^-1): 34, 38, 70, 107, 130, 163, 243, 261, 284, 320, 340, 358, 408, 445, 454, 488, 630, 642, 716, 751, 779, 851, 870, 884, 904, 916, 950, 994, 1006, 1096, 1107, 1116, 1145, 1168, 1206, 1253, 1302, 1368, 1376, 1378, 1390, 1405, 1452, 1485, 1492, 1582, 1635, 1659, 1670, 1674, 3063, 3090, 3112, 3150, 3272, 3503, 3505, 3589, 3593, 3839
Zero-point energy: 465 kJ/mol
Entropy at 298.15 K (vibrations below 60 cm^-1 counted as 60): 456.8 J/(mol K)
Rotational constants (GHz): 1.970, 0.505, 0.421

22
NC/C(=N\O)c1ncc(CN)o1 C6H10N4O2
N -0.0628 0.4155 3.6497
C -1.0293 0.0979 2.6031
C -0.6643 0.6546 1.2497
N -0.7897 1.8837 0.8999
O -1.3406 2.6366 1.9412
C -0.0599 -0.2388 0.2690
N 0.2326 -1.4878 0.4623
C 0.7972 -1.8932 -0.7384
C 0.8153 -0.8516 -1.6026
C 1.2418 -0.6565 -3.0138
N 0.1670 -0.3550 -3.9549
O 0.2637 0.2245 -0.9596
H 0.8348 0.0069 3.4252
H 0.0647 1.4175 3.7031
H -1.9965 0.5039 2.8903
H -1.1155 -0.9816 2.5233
H -1.3970 3.5114 1.5501
H 1.1484 -2.8974 -0.8922
H 1.9690 0.1540 -3.0629
H 1.7507 -1.5632 -3.3369
H -0.5340 -1.0839 -3.9225
H -0.2955 0.5027 -3.6833